## Conformers of C=CCC(=O)O[C@H](C)CCO, calculated (isolated molecules, atoms numbered as in the SMILES, hydrogens last, ±0.1 kcal/mol)

| conformer | shape | energy above the lowest (kcal/mol) |
| --- | --- | --- |
| 1 | C1-C2-C3-C4 113°; C2-C3-C4-O5 -113°; C3-C4-O6-C7 -178°; C4-O6-C7-C8 -143°; O6-C7-C9-C10 -63°; hydrogen bond O11-H···O5 1.99 Å | 0.00 |
| 2 | C1-C2-C3-C4 -5°; C2-C3-C4-O5 88°; C3-C4-O6-C7 174°; C4-O6-C7-C8 -141°; O6-C7-C9-C10 -63°; hydrogen bond O11-H···O5 1.99 Å | 1.05 |
| 3 | C1-C2-C3-C4 -114°; C2-C3-C4-O5 114°; C3-C4-O6-C7 177°; C4-O6-C7-C8 -80°; O6-C7-C9-C10 -55° | 3.01 |
| 4 | C1-C2-C3-C4 -116°; C2-C3-C4-O5 -113°; C3-C4-O6-C7 -177°; C4-O6-C7-C8 -154°; O6-C7-C9-C10 61° | 3.06 |
| 5 | C1-C2-C3-C4 -124°; C2-C3-C4-O5 -55°; C3-C4-O6-C7 176°; C4-O6-C7-C8 -141°; O6-C7-C9-C10 -86°; hydrogen bond O11-H···O5 1.96 Å | 3.21 |